Enthalpies of isomers (computed, gas phase, 298.15 K, from a machine-learned potential, ±0.2 kcal/mol):

C9H12O2

isomer                      ΔH relative to the lowest isomer listed (kcal/mol)
C=CC[C@@H](C=O)/C=C\C(C)=O  0.2
C=CC[C@@H](C=O)/C=C/C(C)=O  0.0

C3H8N2O

isomer             ΔH relative to the lowest isomer listed (kcal/mol)
C/[N+]([O-])=C/CN  0.0
C/[N+]([O-])=C\CN  4.2

C10H8BrN

isomer                 ΔH relative to the lowest isomer listed (kcal/mol)
N#CCc1cccc(/C=C\Br)c1  0.5
N#CCc1cccc(/C=C/Br)c1  0.0